## Computed bond dissociation enthalpies (isolated molecules, 298.15 K, ±2 kJ/mol)

### CP(C)N1CCCOC1

bond: radicals formed; bond dissociation enthalpy (kJ/mol)
C-H: CP(C)N1C[CH]COC1 + [H]; 421.4
C-H: [CH2]P(C)N1CCCOC1 + [H]; 405.4
C-H: CP(C)N1CC[CH]OC1 + [H]; 401.7
C-H: CP(C)N1[CH]OCCC1 + [H]; 391.5
C-H: CP(C)N1[CH]CCOC1 + [H]; 390.0
N-P: C[P]C + C1C[N]COC1; 317.4
C-P: [CH3] + C[P]N1CCCOC1; 298.3

### CP(C)Nc1ncco1

C-H: CP(C)Nc1nc[c]o1 + [H]; 509.8
C-H: CP(C)Nc1n[c]co1 + [H]; 497.2
C-N: CP(C)[NH] + [c]1ncco1; 434.4
C-H: [CH2]P(C)Nc1ncco1 + [H]; 415.3
N-H: CP(C)[N]c1ncco1 + [H]; 360.4
C-P: [CH3] + C[P]Nc1ncco1; 307.3
N-P: C[P]C + [NH]c1ncco1; 281.0

### CP(C)OC1CCOC1

C-H: CP(C)OC1[CH]COC1 + [H]; 415.6
C-H: [CH2]P(C)OC1CCOC1 + [H]; 412.9
C-H: CP(C)O[C]1CCOC1 + [H]; 404.8
C-H: CP(C)OC1C[CH]OC1 + [H]; 395.4
C-H: CP(C)OC1[CH]OCC1 + [H]; 390.1
O-P: C[P]C + [O]C1CCOC1; 364.3
C-P: [CH3] + C[P]OC1CCOC1; 300.8
C-O: CP(C)[O] + [CH]1CCOC1; 232.3

### CP(C)Oc1ncno1

C-H: CP(C)Oc1n[c]no1 + [H]; 494.0
C-H: [CH2]P(C)Oc1ncno1 + [H]; 417.6
C-O: CP(C)[O] + [c]1ncno1; 349.5
C-P: [CH3] + C[P]Oc1ncno1; 314.7
O-P: C[P]C + [O]c1ncno1; 294.8